## Calculated tautomeric equilibria (gas phase, 298.15 K, ±3 kJ/mol)

tautomer A	tautomer B	ΔH (A to B) (kJ/mol)	ΔG (A to B) (kJ/mol)	B at equilibrium (%)
O=[N+]([O-])COS(=O)(=O)c1ccccc1	O=S(=O)(OC=[N+]([O-])O)c1ccccc1	62	61	<1
CCOC1CC(CN)C1NC(=O)c1ccc2ccccc2c1	CCOC1CC(CN)C1N=C(O)c1ccc2ccccc2c1	33	34	<1